## Computed isomers (isolated molecules, 298.15 K)

### C5H4N2O3 (±0.5 kcal/mol)

| isomer | relative enthalpy (kcal/mol) |
| --- | --- |
| O=[N+]([O-])c1ccc(O)cn1 | 9.6 |
| O=[N+]([O-])c1cc(O)ccn1 | 7.6 |
| O=[N+]([O-])c1cccc(O)n1 | 0.6 |
| O=[N+]([O-])c1ccc(O)nc1 | 0.0 |

### C9H12N2OS (±0.6 kcal/mol)

| isomer | relative enthalpy (kcal/mol) |
| --- | --- |
| CONC(=S)NCc1ccccc1 | 50.1 |
| CONC(=S)Nc1ccc(C)cc1 | 48.8 |
| S=C(Nc1ccco1)NC1CCC1 | 41.2 |
| CN(C)[C@H]1C(=O)N[C@@H]1c1cccs1 | 34.0 |
| CN(C)[C@H]1NC(=O)[C@@H]1c1cccs1 | 31.0 |
| CNC(=S)Nc1ccc(OC)cc1 | 18.5 |
| CS[C@H](N)NC(=O)c1ccccc1 | 2.2 |
| NC[C@H](S)NC(=O)c1ccccc1 | 0.0 |

### C6H8F2O5 (±0.6 kcal/mol)

| isomer | relative enthalpy (kcal/mol) |
| --- | --- |
| COC(=O)COC(=O)OCC(F)F | 12.8 |
| O=C(O)CCOC(=O)OCC(F)F | 0.0 |

### C7H15NO3S (±0.5 kcal/mol)

| isomer | relative enthalpy (kcal/mol) |
| --- | --- |
| COC1CCN(S(C)(=O)=O)CC1 | 27.0 |
| CS(=O)(=O)N1CCC(CO)CC1 | 18.8 |
| CC(=O)NCCCCS(C)(=O)=O | 4.6 |
| CC(C)CNC(=O)CS(C)(=O)=O | 3.8 |
| CC(=O)NCC(C)(C)S(C)(=O)=O | 0.0 |

### C4H11BO5S (±0.5 kcal/mol)

| isomer | relative enthalpy (kcal/mol) |
| --- | --- |
| C[S@](=O)C[C@H](O)[C@H](O)B(O)O | 2.7 |
| C[S@](=O)[C@@H](O)[C@@H](O)CB(O)O | 0.0 |

### C10H16OS (±0.2 kcal/mol)

| isomer | relative enthalpy (kcal/mol) |
| --- | --- |
| C=C[C@H](S/C=C\C(C)C)[C@@H]1CO1 | 1.1 |
| C=C[C@H](S/C=C/C(C)C)[C@@H]1CO1 | 0.5 |
| C=C[C@H](S/C=C\C(C)C)[C@H]1CO1 | 0.3 |
| C=C[C@H](S/C=C/C(C)C)[C@H]1CO1 | 0.0 |

### C9H10O5 (±0.6 kcal/mol)

| isomer | relative enthalpy (kcal/mol) |
| --- | --- |
| CC(=O)O[C@H](CC(=O)O)c1ccco1 | 12.6 |
| O=C(O)CC(O)(O)Oc1ccccc1 | 0.0 |

### C10H20N2O (±0.6 kcal/mol)

| isomer | relative enthalpy (kcal/mol) |
| --- | --- |
| CC(=O)NN1CC[C@H](C(C)(C)C)C1 | 17.4 |
| CC(=O)NN1CCC(C(C)C)CC1 | 14.5 |
| CC(C)(C)CNC(=O)[C@H](N)C1CC1 | 10.4 |
| C=CCCNC(=O)[C@H](N)C(C)(C)C | 7.3 |
| CC(=O)N1CCN(C(C)(C)C)CC1 | 5.7 |
| C=C(C)CNC(=O)[C@H](N)C(C)(C)C | 4.7 |
| C=C(C)[C@H](N)C(=O)NCC(C)(C)C | 1.5 |
| CC(=O)N[C@H]1CCN(C(C)(C)C)C1 | 0.0 |